# Acidities of COc1cccc(NC(=O)Cc2ccccc2)c1 (calculated, isolated molecules, 298.15 K, machine-learned potential, ±3 kJ/mol)

ion formed	atom	deprotonation enthalpy (kJ/mol)
COc1cccc([N-]C(=O)Cc2ccccc2)c1	N	1445.6
COc1cccc(NC(=O)[CH-]c2ccccc2)c1	C	1464.7